Conformers (calculated, isolated molecules, atoms numbered as in the SMILES, hydrogens last, from a machine-learned potential, ±0.1 kcal/mol):

C[C@H](C1CC1)[C@H]1CCC[C@@H](CN[C@@H]2CC[C@H]2S)[C@H]1S(N)(=O)=O

| conformer | shape | energy above the lowest (kcal/mol) |
| --- | --- | --- |
| 1 | C1-C2-C3-C4 57°; C1-C2-C6-C7 88°; C9-C10-C11-N12 -68°; C10-C11-N12-C13 176°; C11-N12-C13-C14 -179°; C2 on C6 equatorial; C11 on C10 equatorial; S19 on C18 axial | 0.00 |
| 2 | C1-C2-C3-C4 153°; C1-C2-C6-C7 -51°; C9-C10-C11-N12 -75°; C10-C11-N12-C13 173°; C11-N12-C13-C14 175°; C2 on C6 equatorial; C11 on C10 equatorial; S19 on C18 axial | 0.34 |
| 3 | C1-C2-C3-C4 146°; C1-C2-C6-C7 -173°; C9-C10-C11-N12 178°; C10-C11-N12-C13 -172°; C11-N12-C13-C14 70°; hydrogen bond N20-H···N12 2.14 Å | 0.52 |
| 4 | C1-C2-C3-C4 58°; C1-C2-C6-C7 87°; C9-C10-C11-N12 -71°; C10-C11-N12-C13 166°; C11-N12-C13-C14 35°; C2 on C6 equatorial; C11 on C10 equatorial; S19 on C18 axial | 0.63 |

C[C@H](C1CC1)[C@H]1CCC[C@@H](CN[C@@H]2CC[C@H]2S)[C@@H]1S(N)(=O)=O

| conformer | shape | energy above the lowest (kcal/mol) |
| --- | --- | --- |
| 1 | C1-C2-C3-C4 144°; C1-C2-C6-C7 168°; C9-C10-C11-N12 167°; C10-C11-N12-C13 68°; C11-N12-C13-C14 54°; C2 on C6 axial; C11 on C10 axial; S19 on C18 axial | 0.00 |
| 2 | C1-C2-C3-C4 71°; C1-C2-C6-C7 171°; C9-C10-C11-N12 -70°; C10-C11-N12-C13 -84°; C11-N12-C13-C14 -173° | 1.05 |
| 3 | C1-C2-C3-C4 160°; C1-C2-C6-C7 -78°; C9-C10-C11-N12 -72°; C10-C11-N12-C13 -84°; C11-N12-C13-C14 -72° | 4.81 |
| 4 | C1-C2-C3-C4 78°; C1-C2-C6-C7 76°; C9-C10-C11-N12 -55°; C10-C11-N12-C13 177°; C11-N12-C13-C14 -79° | 5.33 |
| 5 | C1-C2-C3-C4 80°; C1-C2-C6-C7 -73°; C9-C10-C11-N12 68°; C10-C11-N12-C13 176°; C11-N12-C13-C14 177° | 5.34 |

C[C@H](C1CC1)[C@@H]1CCC[C@H](CN[C@H]2CC[C@H]2S)[C@@H]1S(N)(=O)=O

| conformer | shape | energy above the lowest (kcal/mol) |
| --- | --- | --- |
| 1 | C1-C2-C3-C4 -175°; C1-C2-C6-C7 31°; C9-C10-C11-N12 -177°; C10-C11-N12-C13 -165°; C11-N12-C13-C14 81°; C2 on C6 equatorial; C11 on C10 equatorial; S19 on C18 axial; hydrogen bond N12-H···O22 2.25 Å | 0.00 |
| 2 | C1-C2-C3-C4 76°; C1-C2-C6-C7 -48°; C9-C10-C11-N12 67°; C10-C11-N12-C13 178°; C11-N12-C13-C14 -178°; C2 on C6 equatorial; C11 on C10 equatorial; S19 on C18 axial | 0.11 |
| 3 | C1-C2-C3-C4 29°; C1-C2-C6-C7 35°; C9-C10-C11-N12 -179°; C10-C11-N12-C13 -60°; C11-N12-C13-C14 90°; C2 on C6 equatorial; C11 on C10 equatorial; S19 on C18 axial | 0.68 |
| 4 | C1-C2-C3-C4 147°; C1-C2-C6-C7 -55°; C9-C10-C11-N12 65°; C10-C11-N12-C13 168°; C11-N12-C13-C14 167°; C2 on C6 equatorial; C11 on C10 equatorial; S19 on C18 axial | 0.78 |
| 5 | C1-C2-C3-C4 152°; C1-C2-C6-C7 28°; C9-C10-C11-N12 -52°; C10-C11-N12-C13 138°; C11-N12-C13-C14 77°; C2 on C6 equatorial; C11 on C10 equatorial; S19 on C18 axial; hydrogen bond N12-H···O21 2.07 Å; hydrogen bond N20-H···N12 2.29 Å | 1.30 |

C[C@H](C1CC1)[C@@H]1CCC[C@H](CN[C@H]2CC[C@@H]2S)[C@@H]1S(N)(=O)=O

| conformer | shape | energy above the lowest (kcal/mol) |
| --- | --- | --- |
| 1 | C1-C2-C3-C4 -58°; C1-C2-C6-C7 -68°; C9-C10-C11-N12 176°; C10-C11-N12-C13 -52°; C11-N12-C13-C14 -171°; C2 on C6 equatorial; C11 on C10 equatorial; S19 on C18 axial | 0.00 |
| 2 | C1-C2-C3-C4 146°; C1-C2-C6-C7 -51°; C9-C10-C11-N12 177°; C10-C11-N12-C13 -152°; C11-N12-C13-C14 -39°; C2 on C6 equatorial; C11 on C10 equatorial; S19 on C18 axial; hydrogen bond N12-H···O22 2.19 Å | 1.28 |
| 3 | C1-C2-C3-C4 154°; C1-C2-C6-C7 -173°; C9-C10-C11-N12 -173°; C10-C11-N12-C13 -165°; C11-N12-C13-C14 -170°; C2 on C6 equatorial; C11 on C10 equatorial; S19 on C18 axial | 1.50 |
| 4 | C1-C2-C3-C4 81°; C1-C2-C6-C7 36°; C9-C10-C11-N12 -36°; C10-C11-N12-C13 171°; C11-N12-C13-C14 70°; C2 on C6 equatorial; C11 on C10 equatorial; S19 on C18 axial; hydrogen bond N12-H···O22 2.07 Å | 3.27 |
| 5 | C1-C2-C3-C4 -55°; C1-C2-C6-C7 -52°; C9-C10-C11-N12 -36°; C10-C11-N12-C13 173°; C11-N12-C13-C14 70°; C2 on C6 equatorial; C11 on C10 equatorial; S19 on C18 axial; hydrogen bond N12-H···O21 2.06 Å | 3.62 |

C[C@H](C1CC1)[C@H]1S[C@H]2CNCC[C@H]12

| conformer | shape | energy above the lowest (kcal/mol) |
| --- | --- | --- |
| 1 | C1-C2-C3-C4 152°; C1-C2-C6-S7 -172°; S7 on C8 equatorial; C6 on C13 equatorial | 0.00 |
| 2 | C1-C2-C3-C4 153°; C1-C2-C6-S7 -172°; S7 on C8 equatorial; C6 on C13 equatorial | 0.12 |
| 3 | C1-C2-C3-C4 149°; C1-C2-C6-S7 63°; S7 on C8 equatorial; C6 on C13 equatorial | 0.50 |
| 4 | C1-C2-C3-C4 155°; C1-C2-C6-S7 -59°; S7 on C8 equatorial; C6 on C13 equatorial | 1.29 |
| 5 | C1-C2-C3-C4 155°; C1-C2-C6-S7 -59°; S7 on C8 equatorial; C6 on C13 equatorial | 1.42 |

C[C@H](C1CC1)[C@H]1S[C@H]2CNCC[C@@H]12

| conformer | shape | energy above the lowest (kcal/mol) |
| --- | --- | --- |
| 1 | C1-C2-C3-C4 153°; C1-C2-C6-S7 -176° | 0.00 |
| 2 | C1-C2-C3-C4 -45°; C1-C2-C6-S7 -177° | 1.68 |
| 3 | C1-C2-C3-C4 -73°; C1-C2-C6-S7 -169° | 2.73 |
| 4 | C1-C2-C3-C4 -174°; C1-C2-C6-S7 -175° | 2.77 |
| 5 | C1-C2-C3-C4 139°; C1-C2-C6-S7 66° | 4.13 |